Electron affinities of radicals (computed, isolated molecules, 298.15 K, ±0.5 kcal/mol):

radical: anion, electron affinity (kcal/mol)
- C=CC=CC=C[CH]C(=O)O: C=CC=CC=C[CH-]C(=O)O, 46.1
- C=CC=CC=CCC([O])=O: C=CC=CC=CCC(=O)[O-], 83.5